**Electron affinities of radicals, computed (gas phase, 298.15 K, ±0.03 eV)**

radical	anion	electron affinity (eV)
[CH2]C(=O)c1cccc(-c2ccccc2)c1N	[CH2-]C(=O)c1cccc(-c2ccccc2)c1N	2.251
CC(=O)c1cccc(-c2ccccc2)c1[NH]	CC(=O)c1cccc(-c2ccccc2)c1[NH-]	2.330
[CH2]C(=O)c1cccc(Br)c1[N+](=O)[O-]	[CH2-]C(=O)c1cccc(Br)c1[N+](=O)[O-]	2.564
[CH2]C(=O)c1cccc(C(=O)O)c1CO	[CH2-]C(=O)c1cccc(C(=O)O)c1CO	3.001
CC(=O)c1cccc(C([O])=O)c1CO	CC(=O)c1cccc(C(=O)[O-])c1CO	4.264